Conformers of C=C[C@@H]1CCC[C@]2(OC(=O)c3nnsn3)[C@@H](CN)CCCC[C@H]12, calculated (gas phase, atoms numbered as in the SMILES, hydrogens last, machine-learned potential, ±0.1 kcal/mol):

conformer: shape | energy above the lowest (kcal/mol)
1: C1-C2-C3-C4 142°; C6-C7-O8-C9 169°; C7-O8-C9-O10 12°; O8-C9-C11-N12 21°; C7-C16-C17-N18 93°; C2 on C3 equatorial; O8 on C7 axial; C16 on C7 equatorial; C22 on C23 axial; hydrogen bond N18-H···O10 2.25 Å | 0.00
2: C1-C2-C3-C4 -134°; C6-C7-O8-C9 168°; C7-O8-C9-O10 14°; O8-C9-C11-N12 22°; C7-C16-C17-N18 98°; C2 on C3 equatorial; O8 on C7 axial; C16 on C7 equatorial; C22 on C23 axial; hydrogen bond N18-H···O10 2.27 Å | 0.08
3: C1-C2-C3-C4 0°; C6-C7-O8-C9 -54°; C7-O8-C9-O10 -6°; O8-C9-C11-N12 -17°; C7-C16-C17-N18 -169°; C2 on C3 equatorial; O8 on C7 axial; C16 on C7 equatorial; C22 on C23 axial | 0.29
4: C1-C2-C3-C4 1°; C6-C7-O8-C9 171°; C7-O8-C9-O10 -8°; O8-C9-C11-N12 -26°; C7-C16-C17-N18 71°; C2 on C3 equatorial; O8 on C7 axial; C16 on C7 equatorial; C22 on C23 axial | 0.37
5: C1-C2-C3-C4 1°; C6-C7-O8-C9 -36°; C7-O8-C9-O10 -2°; O8-C9-C11-N12 -3°; C7-C16-C17-N18 -68°; C2 on C3 equatorial; O8 on C7 axial; C16 on C7 equatorial; C22 on C23 axial; hydrogen bond N18-H···O10 2.11 Å | 1.47